## Calculated conformers (gas phase, atoms numbered as in the SMILES, hydrogens last, machine-learned potential, ±0.004 eV)

### CS(=O)(=O)[C@@H]1C(=O)NC(=O)[C@@H]1Cc1ccccc1

conformer  shape                                                        ΔE (eV)
1          C1-S2-C5-C6 -58°; C9-C11-C12-C13 154°; C11-C12-C13-C14 115°  0.000
2          C1-S2-C5-C6 -58°; C9-C11-C12-C13 79°; C11-C12-C13-C14 -99°   0.046
3          C1-S2-C5-C6 -66°; C9-C11-C12-C13 69°; C11-C12-C13-C14 76°    0.081
4          C1-S2-C5-C6 -62°; C9-C11-C12-C13 -35°; C11-C12-C13-C14 90°   0.100

### CS(=O)(=O)[C@@H]1C(=O)NC(=O)[C@H]1Cc1ccccc1

conformer  shape                                                         ΔE (eV)
1          C1-S2-C5-C6 -65°; C9-C11-C12-C13 70°; C11-C12-C13-C14 -79°    0.000
2          C1-S2-C5-C6 -69°; C9-C11-C12-C13 176°; C11-C12-C13-C14 63°    0.079
3          C1-S2-C5-C6 -66°; C9-C11-C12-C13 -80°; C11-C12-C13-C14 -76°   0.153
4          C1-S2-C5-C6 41°; C9-C11-C12-C13 69°; C11-C12-C13-C14 -81°     0.159
5          C1-S2-C5-C6 -176°; C9-C11-C12-C13 -174°; C11-C12-C13-C14 79°  0.198

### C=C/C=C(/C(=O)[N+](=O)[O-])C1CC1

conformer  shape                                                                     ΔE (eV)
1          C1-C2-C3-C4 180°; C3-C4-C5-O6 -11°; C4-C5-N7-O8 -64°; C3-C4-C10-C11 54°   0.000
2          C1-C2-C3-C4 180°; C3-C4-C5-O6 173°; C4-C5-N7-O8 -87°; C3-C4-C10-C11 124°  0.017
3          C1-C2-C3-C4 28°; C3-C4-C5-O6 -10°; C4-C5-N7-O8 118°; C3-C4-C10-C11 52°    0.145
4          C1-C2-C3-C4 180°; C3-C4-C5-O6 10°; C4-C5-N7-O8 -101°; C3-C4-C10-C11 -34°  0.165

### COC(=O)COC(=O)[C@@H](O)Cc1ccccc1

conformer  shape                                                                                                                    ΔE (eV)
1          C1-O2-C3-O4 0°; O2-C3-C5-O6 169°; C3-C5-O6-C7 -77°; C5-O6-C7-O8 0°; O6-C7-C9-O10 153°                                    0.000
2          C1-O2-C3-O4 3°; O2-C3-C5-O6 11°; C3-C5-O6-C7 71°; C5-O6-C7-O8 0°; O6-C7-C9-O10 177°; hydrogen bond O10-H···O8 2.06 Å     0.019
3          C1-O2-C3-O4 -1°; O2-C3-C5-O6 -178°; C3-C5-O6-C7 74°; C5-O6-C7-O8 5°; O6-C7-C9-O10 180°; hydrogen bond O10-H···O8 2.05 Å  0.055
4          C1-O2-C3-O4 3°; O2-C3-C5-O6 15°; C3-C5-O6-C7 71°; C5-O6-C7-O8 -4°; O6-C7-C9-O10 145°; hydrogen bond O10-H···O8 2.26 Å    0.081
5          C1-O2-C3-O4 1°; O2-C3-C5-O6 175°; C3-C5-O6-C7 -73°; C5-O6-C7-O8 -4°; O6-C7-C9-O10 2°                                     0.083

### C[C@@H](C(=O)Nc1ccncn1)[Si](C)(C)C

conformer  shape                                                                     ΔE (eV)
1          C1-C2-C3-O4 37°; C2-C3-N5-C6 -172°; C3-N5-C6-C7 -5°; C1-C2-Si12-C13 -53°  0.000
2          C1-C2-C3-O4 41°; C2-C3-N5-C6 -172°; C3-N5-C6-C7 -2°; C1-C2-Si12-C13 71°   0.001
3          C1-C2-C3-O4 -160°; C2-C3-N5-C6 177°; C3-N5-C6-C7 -1°; C1-C2-Si12-C13 45°  0.034
4          C1-C2-C3-O4 32°; C2-C3-N5-C6 5°; C3-N5-C6-C7 179°; C1-C2-Si12-C13 -43°    0.168

### C[Si](C)(C)[C@@H]1CS[C@@H](N)O1

conformer  shape                                 ΔE (eV)
1          C1-Si2-C5-C6 -177°; S7-C8-N9-H24 54°  0.000
2          C1-Si2-C5-C6 64°; S7-C8-N9-H24 -153°  0.061
3          C1-Si2-C5-C6 165°; S7-C8-N9-H24 62°   0.127
4          C1-Si2-C5-C6 44°; S7-C8-N9-H24 -77°   0.198